Vibrations of CC(=O)O[C@H]1N[C@H]1S, C4H7NO2S (computed, gas phase, harmonic)

Vibrational wavenumbers, cm⁻¹: 62, 67, 93, 174, 209, 228, 313, 377, 466, 548, 603, 666, 731, 821, 897, 918, 954, 1003, 1016, 1068, 1073, 1123, 1181, 1229, 1257, 1274, 1360, 1408, 1445, 1481, 1487, 1806, 2699, 3067, 3143, 3163, 3177, 3183, 3548
Zero-point energy: 295.0 kJ/mol
Entropy at 298.15 K (vibrations below 60 cm^-1 counted as 60): 393.0 J/(mol K)
Rotational constants (GHz): 2.705, 1.291, 1.081